**Enthalpies of homolysis, computed (gas phase, 298.15 K, from a machine-learned potential, ±0.02 eV)**

**CSc1cc(Br)ccc1C(N)=O**

{"bond": "C-S", "radicals_formed": "[CH3] + NC(=O)c1ccc(Br)cc1[S]", "enthalpy_of_homolysis_ev": 2.959}
{"bond": "C-S", "radicals_formed": "C[S] + NC(=O)c1[c]cc(Br)cc1", "enthalpy_of_homolysis_ev": 3.608}
{"bond": "C-Br", "radicals_formed": "CSc1c[c]ccc1C(N)=O + [Br]", "enthalpy_of_homolysis_ev": 3.552}
{"bond": "C-C", "radicals_formed": "CSc1[c]ccc(Br)c1 + N[C]=O", "enthalpy_of_homolysis_ev": 4.295}
{"bond": "C-N", "radicals_formed": "CSc1cc(Br)ccc1[C]=O + [NH2]", "enthalpy_of_homolysis_ev": 4.205}
{"bond": "C-H", "radicals_formed": "[CH2]Sc1cc(Br)ccc1C(N)=O + [H]", "enthalpy_of_homolysis_ev": 4.139}
{"bond": "C-H", "radicals_formed": "CSc1[c]c(Br)ccc1C(N)=O + [H]", "enthalpy_of_homolysis_ev": 4.961}
{"bond": "C-H", "radicals_formed": "CSc1cc(Br)[c]cc1C(N)=O + [H]", "enthalpy_of_homolysis_ev": 4.961}
{"bond": "C-H", "radicals_formed": "CSc1cc(Br)c[c]c1C(N)=O + [H]", "enthalpy_of_homolysis_ev": 4.948}
{"bond": "N-H", "radicals_formed": "CSc1cc(Br)ccc1C([NH])=O + [H]", "enthalpy_of_homolysis_ev": 4.782}

**CSc1cc(C=O)ccc1Cc1ccccc1**

{"bond": "C-S", "radicals_formed": "[CH3] + O=Cc1ccc(Cc2ccccc2)c([S])c1", "enthalpy_of_homolysis_ev": 2.974}
{"bond": "C-S", "radicals_formed": "C[S] + O=Cc1c[c]c(Cc2ccccc2)cc1", "enthalpy_of_homolysis_ev": 3.800}
{"bond": "C-C", "radicals_formed": "CSc1c[c]ccc1Cc1ccccc1 + [CH]=O", "enthalpy_of_homolysis_ev": 4.325}
{"bond": "C-C", "radicals_formed": "CSc1[c]ccc(C=O)c1 + [CH2]c1ccccc1", "enthalpy_of_homolysis_ev": 3.979}
{"bond": "C-C", "radicals_formed": "[CH2]c1ccc(C=O)cc1SC + [c]1ccccc1", "enthalpy_of_homolysis_ev": 3.880}
{"bond": "C-H", "radicals_formed": "[CH2]Sc1cc(C=O)ccc1Cc1ccccc1 + [H]", "enthalpy_of_homolysis_ev": 4.102}
{"bond": "C-H", "radicals_formed": "CSc1[c]c(C=O)ccc1Cc1ccccc1 + [H]", "enthalpy_of_homolysis_ev": 4.935}
{"bond": "C-H", "radicals_formed": "CSc1cc([C]=O)ccc1Cc1ccccc1 + [H]", "enthalpy_of_homolysis_ev": 3.949}
{"bond": "C-H", "radicals_formed": "CSc1cc(C=O)[c]cc1Cc1ccccc1 + [H]", "enthalpy_of_homolysis_ev": 4.943}
{"bond": "C-H", "radicals_formed": "CSc1cc(C=O)c[c]c1Cc1ccccc1 + [H]", "enthalpy_of_homolysis_ev": 4.890}
{"bond": "C-H", "radicals_formed": "CSc1cc(C=O)ccc1[CH]c1ccccc1 + [H]", "enthalpy_of_homolysis_ev": 3.582}
{"bond": "C-H", "radicals_formed": "CSc1cc(C=O)ccc1Cc1[c]cccc1 + [H]", "enthalpy_of_homolysis_ev": 4.887}
{"bond": "C-H", "radicals_formed": "CSc1cc(C=O)ccc1Cc1c[c]ccc1 + [H]", "enthalpy_of_homolysis_ev": 4.878}
{"bond": "C-H", "radicals_formed": "CSc1cc(C=O)ccc1Cc1cc[c]cc1 + [H]", "enthalpy_of_homolysis_ev": 4.894}

**CSc1cc(Cl)ccc1S**

{"bond": "C-S", "radicals_formed": "[CH3] + [S]c1cc(Cl)ccc1S", "enthalpy_of_homolysis_ev": 2.856}
{"bond": "C-S", "radicals_formed": "C[S] + Sc1[c]cc(Cl)cc1", "enthalpy_of_homolysis_ev": 3.792}
{"bond": "C-Cl", "radicals_formed": "CSc1c[c]ccc1S + [Cl]", "enthalpy_of_homolysis_ev": 4.200}
{"bond": "C-S", "radicals_formed": "CSc1[c]ccc(Cl)c1 + [SH]", "enthalpy_of_homolysis_ev": 3.829}
{"bond": "C-H", "radicals_formed": "[CH2]Sc1cc(Cl)ccc1S + [H]", "enthalpy_of_homolysis_ev": 4.145}
{"bond": "C-H", "radicals_formed": "CSc1[c]c(Cl)ccc1S + [H]", "enthalpy_of_homolysis_ev": 4.913}
{"bond": "C-H", "radicals_formed": "CSc1cc(Cl)[c]cc1S + [H]", "enthalpy_of_homolysis_ev": 4.971}
{"bond": "C-H", "radicals_formed": "CSc1cc(Cl)c[c]c1S + [H]", "enthalpy_of_homolysis_ev": 4.906}
{"bond": "S-H", "radicals_formed": "CSc1cc(Cl)ccc1[S] + [H]", "enthalpy_of_homolysis_ev": 3.595}

**CSc1cc(F)ccc1C(C)=O**

{"bond": "C-S", "radicals_formed": "[CH3] + CC(=O)c1ccc(F)cc1[S]", "enthalpy_of_homolysis_ev": 2.795}
{"bond": "C-S", "radicals_formed": "C[S] + CC(=O)c1[c]cc(F)cc1", "enthalpy_of_homolysis_ev": 3.494}
{"bond": "C-F", "radicals_formed": "CSc1c[c]ccc1C(C)=O + [F]", "enthalpy_of_homolysis_ev": 5.452}
{"bond": "C-C", "radicals_formed": "CSc1[c]ccc(F)c1 + C[C]=O", "enthalpy_of_homolysis_ev": 4.045}
{"bond": "C-C", "radicals_formed": "CSc1cc(F)ccc1[C]=O + [CH3]", "enthalpy_of_homolysis_ev": 3.472}
{"bond": "C-H", "radicals_formed": "[CH2]Sc1cc(F)ccc1C(C)=O + [H]", "enthalpy_of_homolysis_ev": 4.076}
{"bond": "C-H", "radicals_formed": "CSc1[c]c(F)ccc1C(C)=O + [H]", "enthalpy_of_homolysis_ev": 5.018}
{"bond": "C-H", "radicals_formed": "CSc1cc(F)[c]cc1C(C)=O + [H]", "enthalpy_of_homolysis_ev": 5.011}
{"bond": "C-H", "radicals_formed": "CSc1cc(F)c[c]c1C(C)=O + [H]", "enthalpy_of_homolysis_ev": 4.955}
{"bond": "C-H", "radicals_formed": "[CH2]C(=O)c1ccc(F)cc1SC + [H]", "enthalpy_of_homolysis_ev": 4.094}